One bond to hydrogen stretched or pressed, calculated positions (Å) and forces (eV/Å, ±0.009). Atoms in the order of the SMILES, hydrogens last

| molecule | bond | relaxed length (Å) | length (Å) | force on H, away from its neighbour (eV/Å) | energy above the relaxed shape (eV) |
| --- | --- | --- | --- | --- | --- |
| C=C(C)/C(O)=C\C(=O)C[N+](=O)[O-] | C6–H19 | 1.081 | 0.995 | 3.844 | 0.151 |

**C=C(C)/C(O)=C\C(=O)C[N+](=O)[O-]**

21
positions, forces
C -0.126 -0.515 -2.931 0.028 -0.026 -0.027
C -0.413 0.126 -1.794 -0.005 0.025 0.023
C -1.791 0.589 -1.428 0.013 0.006 0.010
C 0.707 0.495 -0.891 -0.068 -0.040 -0.020
O 1.650 1.287 -1.444 -0.001 -0.017 0.026
C 0.873 0.152 0.405 -2.893 -1.419 -1.819
C 0.015 -0.794 1.095 -0.037 -0.028 -0.074
O -0.851 -1.478 0.582 -0.009 -0.002 0.019
C 0.263 -1.006 2.592 -0.010 -0.004 0.003
N 0.764 0.225 3.257 0.024 0.014 -0.002
O 1.968 0.321 3.444 -0.017 0.002 -0.010
O -0.066 1.076 3.536 0.002 -0.010 -0.002
H -0.906 -0.767 -3.636 -0.001 0.001 0.002
H 0.881 -0.838 -3.161 -0.019 0.007 0.002
H -2.496 0.324 -2.212 -0.010 -0.006 -0.015
H -1.806 1.671 -1.293 0.000 -0.003 0.000
H -2.115 0.129 -0.498 0.001 0.003 0.000
H 1.384 1.480 -2.348 -0.004 0.008 -0.010
H 1.652 0.538 0.888 3.000 1.487 1.889
H -0.677 -1.274 3.060 0.006 0.000 0.000
H 1.018 -1.774 2.733 -0.002 0.000 0.004